Enthalpies of isomers of C11H19BrN4O4, calculated (gas phase, 298.15 K, ±0.3 kcal/mol)

isomer	enthalpy above the lowest of these (kcal/mol)
CC[C@H](/C=N\O)n1c(C(O)O)c(NO)c(Br)c1N(C)C	0.0
CC[C@H](/C=N/O)n1c(C(O)O)c(NO)c(Br)c1N(C)C	1.1